A relaxed molecule: calculated positions (Å); atoms in the order of the SMILES, hydrogens last

Br/C=C\OCOc1ccccc1:

21
Br/C=C\OCOc1ccccc1
Br 2.71 -3.39 0.72
C 1.60 -3.33 -0.79
C 1.27 -2.19 -1.39
O 1.72 -0.98 -0.96
C 1.16 0.12 -1.63
O -0.21 0.26 -1.42
C -0.61 0.76 -0.20
C -1.92 1.22 -0.15
C -2.42 1.75 1.03
C -1.61 1.82 2.16
C -0.31 1.35 2.10
C 0.20 0.81 0.92
H 1.25 -4.28 -1.16
H 0.61 -2.19 -2.25
H 1.71 0.99 -1.27
H 1.28 0.00 -2.71
H -2.53 1.17 -1.05
H -3.44 2.11 1.06
H -2.00 2.23 3.08
H 0.32 1.38 2.98
H 1.20 0.41 0.90

Bonds of each atom but hydrogen, with their lengths:
Br1: C2 1.88
C2: Br1 1.88, C3 1.33, H13 1.08
C3: C2 1.33, O4 1.36, H14 1.08
O4: C3 1.36, C5 1.40
C5: O4 1.40, O6 1.39, H15 1.09, H16 1.09
O6: C5 1.39, C7 1.38
C7: O6 1.38, C8 1.39, C12 1.38
C8: C7 1.39, C9 1.39, H17 1.09
C9: C8 1.39, C10 1.39, H18 1.08
C10: C9 1.39, C11 1.38, H19 1.08
C11: C10 1.38, C12 1.39, H20 1.08
C12: C7 1.38, C11 1.39, H21 1.08

C2=C3 Z: Br1 and O4 on the same side